Calculated isomers (gas phase, 298.15 K):

**C7H9BO4S (±2 kJ/mol)**

| isomer | relative enthalpy (kJ/mol) |
| --- | --- |
| OB(O)CC(=S)OCc1ccco1 | 150 |
| O=C(Cc1ccco1)SCB(O)O | 98 |
| CS(=O)(=O)c1ccc(B(O)O)cc1 | 82 |
| CS(=O)(=O)c1cccc(B(O)O)c1 | 78 |
| O=C(O)[C@H](Cc1cccs1)B(O)O | 0 |

**C9H13BN2O5S (±3 kJ/mol)**

| isomer | relative enthalpy (kJ/mol) |
| --- | --- |
| COC[C@H]1c2cncc(S(N)(=O)=O)c2[C@@H]1B(O)O | 321 |
| CCc1ccc(S(N)(=O)=O)c(C(=O)NB(O)O)c1 | 0 |

**C17H20F2OS (±1.3 kJ/mol)**

| isomer | relative enthalpy (kJ/mol) |
| --- | --- |
| C=CCC(=O)[C@H]1C[C@@H](F)CC[C@@H](Sc2cccc(F)c2)C1 | 4 |
| C=CCC(=O)[C@H]1C[C@@H](F)CC[C@H](Sc2cccc(F)c2)C1 | 3 |
| C=CCC(=O)[C@H]1C[C@H](F)CC[C@@H](Sc2cccc(F)c2)C1 | 2 |
| C=CCC(=O)[C@H]1C[C@H](F)CC[C@H](Sc2cccc(F)c2)C1 | 0 |

**C7H12O2S (±1.9 kJ/mol)**

| isomer | relative enthalpy (kJ/mol) |
| --- | --- |
| CC(C)CC(=C=O)[S@](C)=O | 185 |
| C=C(/C=C/S(C)(=O)=O)CC | 159 |
| C1COC[C@H]2OCS[C@H]2C1 | 119 |
| CS[C@H]1C[C@@H](O)CCC1=O | 36 |
| CC[C@H]1C[C@H](SC)OC1=O | 1 |
| CC[C@H]1C[C@H](SC)C(=O)O1 | 0 |

**C9H9BrO3S (±3 kJ/mol)**

| isomer | relative enthalpy (kJ/mol) |
| --- | --- |
| CS(=O)(=O)c1cccc(C(=O)CBr)c1 | 5 |
| CS(=O)(=O)CC(=O)c1cccc(Br)c1 | 0 |

**C7H15FN6O3SSi (±1.2 kJ/mol)**

| isomer | relative enthalpy (kJ/mol) |
| --- | --- |
| C[Si](C)(C)/C(=N/OCN)n1c(F)nnc1S(N)(=O)=O | 1 |
| C[Si](C)(C)/C(=N\OCN)n1c(F)nnc1S(N)(=O)=O | 0 |

**C14H21N3O3 (±1.3 kJ/mol)**

| isomer | relative enthalpy (kJ/mol) |
| --- | --- |
| COC(=O)NC[C@H](C[C@H]1NCCCO1)c1ccccn1 | 2 |
| COC(=O)NC[C@H](C[C@@H]1NCCCO1)c1ccccn1 | 0 |

**C9H14O3S (±2 kJ/mol)**

| isomer | relative enthalpy (kJ/mol) |
| --- | --- |
| C=C(CO/C=C/S(C)(=O)=O)C1CC1 | 151 |
| C=CC/C=C/OCC(=C)S(C)(=O)=O | 139 |
| C=C/C=C/CO[C@H](C=C)S(C)(=O)=O | 128 |
| C=C[C@H](OC/C=C/C(C)=O)[S@@](C)=O | 122 |
| C=C[C@H](OC(C)=O)S/C=C\COC | 46 |
| C=C[C@H](COC)S/C=C/C(=O)OC | 46 |
| C=C[C@H](OC/C=C\OC(C)=O)SC | 34 |
| C=C[C@H](OC/C=C\SC)OC(C)=O | 7 |
| C=C[C@H](CCO)S/C=C/C(=O)OC | 2 |
| C=C[C@H](OC(C)=O)S/C=C\CCO | 0 |
| C=C[C@H](CCO)S/C=C\OC(C)=O | 0 |
| C=C[C@H](CC(=O)O)OC/C=C\SC | 0 |